Computed reaction enthalpies from bond strengths (gas phase, 298.15 K, bond dissociation enthalpies in kcal/mol, machine-learned potential, ±0.5 kcal/mol):

O=C(O)C1=NOCC1 + chloromethane, CCl → COC(=O)C1=NOCC1 + hydrogen chloride, Cl: ΔH 3.1 kcal/mol
  broken: O-H in O=C(O)C1=NOCC1 111.9, C-Cl in chloromethane, CCl 83.6
  formed: O-C in COC(=O)C1=NOCC1 89.4, H-Cl in hydrogen chloride, Cl 103.0

N=CC=CC1CCC1 + chloromethane, CCl → methylcyclobutane, CC1CCC1 + N=CC=CCl: ΔH 1.6 kcal/mol
  broken: C-C in N=CC=CC1CCC1 103.6, C-Cl in chloromethane, CCl 83.6
  formed: C-C in methylcyclobutane, CC1CCC1 90.5, C-Cl in N=CC=CCl 95.1